Computed bond strengths (isolated molecules, 298.15 K, ±1.9 kJ/mol)

CN(C)C1CCOCC1

| bond | radicals formed | bond dissociation enthalpy (kJ/mol) |
| --- | --- | --- |
| C-N | [CH3] + C[N]C1CCOCC1 | 323.3 |
| C-N | C[N]C + [CH]1CCOCC1 | 326.2 |
| C-H | [CH2]N(C)C1CCOCC1 + [H] | 383.9 |
| C-H | CN(C)[C]1CCOCC1 + [H] | 384.1 |
| C-H | CN(C)C1C[CH]OCC1 + [H] | 401.0 |
| C-H | CN(C)C1[CH]COCC1 + [H] | 419.8 |

COC1CCOCC1

| bond | radicals formed | bond dissociation enthalpy (kJ/mol) |
| --- | --- | --- |
| C-O | [CH3] + [O]C1CCOCC1 | 350.8 |
| C-O | C[O] + [CH]1CCOCC1 | 362.0 |
| C-H | CO[C]1CCOCC1 + [H] | 397.7 |
| C-H | [CH2]OC1CCOCC1 + [H] | 399.8 |
| C-H | COC1C[CH]OCC1 + [H] | 406.5 |
| C-H | COC1[CH]COCC1 + [H] | 423.7 |

ClC1CCOCC1

| bond | radicals formed | bond dissociation enthalpy (kJ/mol) |
| --- | --- | --- |
| C-Cl | [Cl] + [CH]1CCOCC1 | 358.6 |
| C-H | ClC1C[CH]OCC1 + [H] | 402.5 |
| C-H | Cl[C]1CCOCC1 + [H] | 404.1 |
| C-H | ClC1[CH]COCC1 + [H] | 417.2 |